Geometry (computed, gas phase, Å, at the energy minimum)

N#CC1(CCO)CCC1, C7H11NO

Rotational constants (GHz): 2.228, 1.345, 1.101

20
N#CC1(CCO)CCC1
H -1.6952 -0.6841 0.5093
C 0.6736 0.7412 0.9893
C -1.8033 0.5313 -1.2453
H -2.0851 2.4474 -1.0153
H 2.7245 -0.0198 1.0655
H -1.2634 0.6662 -2.1864
N 1.6796 0.1095 -2.2929
C 0.3113 -0.3141 -0.0978
H 1.8742 -0.3032 2.5958
H -1.2384 -1.5051 -0.9829
C -1.1544 -0.5657 -0.4316
H -2.8337 0.2505 -1.4778
H 1.6184 -2.1294 0.2889
C 1.0814 -0.0765 -1.3195
H 0.2898 -1.8481 1.4385
C 1.7559 -0.2207 1.5191
H 0.9693 1.7261 0.6421
C 1.0267 -1.3703 0.7937
H -0.1618 0.8403 1.6791
O -1.7694 1.7245 -0.4717

C[C@@H](CC(F)(F)F)[C@@H]1C[C@@H](F)[C@@H](N)C[C@H]1N(C)N, C11H21F4N3

Rotational constants (GHz): 0.632, 0.238, 0.204

39
C[C@@H](CC(F)(F)F)[C@@H]1C[C@@H](F)[C@@H](N)C[C@H]1N(C)N
C 0.9007 -1.4983 -0.2123
H 1.2912 0.5264 -0.7203
H 0.5998 -1.6995 -1.2410
H -1.0542 2.0356 2.0385
F -0.9607 -4.4538 1.0439
H 0.2743 0.2332 -2.6236
C -0.7816 0.4477 -0.1784
F -0.0806 -4.1064 -0.8923
H -0.2556 2.4378 -0.8677
H -1.0481 1.4008 -2.8198
N -0.4475 3.9226 1.4463
H 0.2203 -2.2101 1.7360
C 0.6733 0.0065 0.0193
C 1.1416 0.4905 1.3944
C -0.8087 0.3453 -2.6292
H 2.5887 -2.8398 -0.4883
H -1.3811 0.0433 0.6416
C -0.0132 -2.3401 0.6784
C 0.0384 -3.8200 0.4115
N -1.3699 -0.1440 -1.3816
H 2.9949 -1.1289 -0.5949
C -0.8763 1.9736 -0.0972
H -1.9085 2.2937 -0.2576
C 2.3782 -1.8588 -0.0692
H -3.1961 -0.7139 -1.8800
H -1.0503 -2.0497 0.5166
H 0.1849 4.3561 0.7849
C 0.9925 1.9883 1.5555
N -2.7836 0.0332 -1.3363
H 2.1869 0.2322 1.5597
H -3.0466 0.9084 -1.7885
H 0.5580 0.0121 2.1862
H 1.3041 2.3196 2.5457
H -1.2076 -0.2496 -3.4490
H 2.6932 -1.8758 0.9741
F 1.8580 2.6163 0.6446
F 1.1774 -4.3901 0.8329
H -1.3733 4.2783 1.2479
C -0.4127 2.4774 1.2695